Distorted molecules: calculated positions (Å), relaxed positions (Å), forces (eV/Å, ±0.009) and work on the way back, half of force times distance (eV); atoms in the order of the SMILES, hydrogens last

## CCC(=O)N=[N+]=[N-]

12
positions, relaxed positions, forces, work
C 0.450 1.267 1.277 0.450 1.267 1.277 0.051 0.078 0.064 0.000
C 0.008 0.845 -0.111 0.008 0.845 -0.111 0.098 -0.455 0.409 0.000
C -0.106 -0.645 -0.249 -0.106 -0.645 -0.249 1.102 -5.128 4.421 0.000
O 0.163 -1.612 0.791 0.119 -1.451 0.618 -1.665 5.746 -6.378 1.051
N -0.524 -1.008 -1.567 -0.524 -1.008 -1.567 0.467 0.380 1.483 0.000
N -0.627 -2.247 -1.697 -0.627 -2.247 -1.697 -0.025 -0.753 0.053 0.000
N -0.746 -3.344 -1.900 -0.746 -3.344 -1.900 0.017 0.263 -0.003 0.000
H 0.527 2.351 1.333 0.527 2.351 1.333 -0.006 0.020 -0.015 0.000
H -0.258 0.931 2.030 -0.258 0.931 2.030 -0.004 -0.024 -0.018 0.000
H 1.419 0.839 1.522 1.419 0.839 1.522 -0.031 -0.012 -0.021 0.000
H 0.700 1.190 -0.881 0.700 1.190 -0.881 0.020 -0.060 -0.005 0.000
H -0.963 1.270 -0.375 -0.963 1.270 -0.375 -0.021 -0.056 0.007 0.000

Sum of the work: 1.051 eV. Energy above the relaxed shape: 1.384 eV

## N[C@@H](Br)CCF

13
positions, relaxed positions, forces, work
N -0.499 -0.911 -1.444 -0.526 -0.895 -1.384 -8.474 1.386 0.077 0.128
C -0.952 -0.232 -0.253 -0.997 -0.290 -0.215 -3.817 -4.019 -2.709 0.151
Br -1.128 -1.499 1.333 -1.183 -1.585 1.365 0.049 -0.025 0.134 0.002
C -0.244 0.922 0.039 -0.147 0.878 0.251 2.340 -7.619 18.163 2.206
C 1.312 0.477 0.603 1.256 0.536 0.689 -3.250 4.958 5.578 0.477
F 2.025 0.158 -0.398 1.984 -0.001 -0.375 2.631 -2.021 -2.995 0.072
H 0.357 -1.194 -1.437 0.450 -1.148 -1.340 6.328 -2.218 0.143 0.250
H -1.200 -1.651 -1.748 -1.091 -1.672 -1.686 1.698 1.350 0.622 0.098
H -2.060 -0.033 -0.355 -2.034 0.002 -0.329 1.306 -0.188 -0.150 0.012
H -0.132 1.472 -0.609 -0.104 1.593 -0.572 1.590 10.455 -11.538 0.441
H -0.701 1.280 1.139 -0.646 1.358 1.093 1.015 -0.012 -3.237 0.102
H 1.893 1.463 1.218 1.782 1.430 1.017 -1.854 -2.292 -1.958 0.337
H 1.177 -0.221 1.514 1.255 -0.206 1.485 0.439 0.246 -2.130 0.050

Sum of the work: 4.327 eV. Energy above the relaxed shape: 4.053 eV

## C=CC[C@@H]1N[C@@H]1c1ccc(N)cc1

27
positions, relaxed positions, forces, work
C -1.626 3.624 -2.185 -1.633 3.664 -2.121 2.027 -1.313 3.828 0.089
C -0.859 3.024 -1.154 -0.834 3.063 -1.241 -0.966 1.368 -3.805 0.180
C -0.916 1.569 -0.756 -0.979 1.642 -0.794 -0.867 5.396 3.458 0.159
C -1.231 1.591 0.775 -1.229 1.564 0.688 1.608 -0.674 -7.011 0.316
N -0.023 1.734 1.481 -0.061 1.780 1.553 -0.088 3.493 5.412 0.277
C -0.692 0.496 1.407 -0.701 0.457 1.534 -1.046 -6.287 7.096 0.578
C 0.141 -0.720 1.034 0.080 -0.679 0.977 -6.673 -1.204 -1.162 0.212
C 1.327 -0.493 0.538 1.408 -0.542 0.585 7.114 -1.895 -1.039 0.310
C 2.250 -1.668 0.023 2.109 -1.617 0.053 -10.825 -0.468 3.466 0.803
C 1.532 -2.960 -0.021 1.497 -2.861 -0.097 1.886 3.994 -0.679 0.190
N 2.085 -3.997 -0.705 2.182 -3.928 -0.688 5.144 0.123 -0.269 0.251
C 0.209 -3.099 0.338 0.165 -3.003 0.298 0.046 8.482 2.247 0.361
C -0.620 -2.005 0.787 -0.528 -1.926 0.829 7.093 0.940 -0.267 0.358
H -1.470 4.664 -2.392 -1.488 4.697 -2.401 0.056 0.277 -0.239 0.005
H -2.511 3.158 -2.518 -2.453 3.132 -2.587 -0.715 -0.549 -0.709 0.011
H -0.029 3.623 -0.846 -0.022 3.620 -0.787 0.425 0.160 0.572 0.018
H -1.717 1.278 -1.244 -1.802 1.163 -1.330 -3.744 -2.379 -2.344 0.397
H -0.067 1.098 -1.028 -0.069 1.084 -1.021 2.671 -1.736 -0.466 0.008
H -2.090 2.059 0.991 -2.164 2.007 1.016 -2.879 1.448 1.100 0.083
H -0.436 2.091 2.469 -0.328 2.280 2.392 2.236 -0.436 -2.600 0.180
H -1.367 0.197 2.535 -1.317 0.203 2.389 1.943 0.694 -3.187 0.283
H 1.821 0.507 0.757 1.889 0.419 0.703 -0.726 -1.327 -0.710 0.053
H 3.148 -1.432 -0.229 3.140 -1.491 -0.250 5.514 0.806 -1.741 -0.028
H 3.201 -3.894 -0.587 3.182 -3.875 -0.593 -3.451 -0.964 -0.631 0.026
H 1.758 -4.880 -0.404 1.841 -4.835 -0.414 -0.037 -1.043 0.287 -0.026
H -0.315 -3.870 0.204 -0.326 -3.962 0.183 -3.304 -6.661 -1.236 0.338
H -1.574 -2.149 1.114 -1.560 -2.057 1.131 -2.442 -0.244 0.631 -0.023

Sum of the work: 5.408 eV. Energy above the relaxed shape: 5.641 eV